**Bond dissociation enthalpies of CC(=O)C=CC=NOC(F)(F)F, calculated (gas phase, 298.15 K, ±0.02 eV)**

bond  radicals formed                                  bond dissociation enthalpy (eV)
C-C   [CH3] (methyl radical) + O=[C]C=CC=NOC(F)(F)F    3.710
C-C   C[C]=O (acetyl radical) + [CH]=CC=NOC(F)(F)F     4.173
C-C   [CH]=CC(C)=O + [CH]=NOC(F)(F)F                   4.864
N-O   CC(=O)C=CC=[N] + [O]C(F)(F)F                     2.777
C-O   CC(=O)C=CC=N[O] + F[C](F)F                       3.429
C-F   CC(=O)C=CC=NO[C](F)F + [F] (fluorine atom)       5.571
C-H   [CH2]C(=O)C=CC=NOC(F)(F)F + [H] (hydrogen atom)  4.169
C-H   CC(=O)[C]=CC=NOC(F)(F)F + [H] (hydrogen atom)    4.814
C-H   CC(=O)C=[C]C=NOC(F)(F)F + [H] (hydrogen atom)    4.499
C-H   CC(=O)C=C[C]=NOC(F)(F)F + [H] (hydrogen atom)    4.647